Relaxed molecules, calculated positions (Å). Atoms in no particular order

atom x y z
C1 0.363 -1.631 2.557
C2 0.711 -1.559 0.168
H3 -0.999 -2.446 1.111
O4 0.581 -0.926 -2.195
C5 1.558 -0.951 2.756
C6 -1.075 0.551 -1.278
H7 -1.844 4.000 -0.214
H8 -0.816 -2.111 -1.240
S9 -1.892 2.071 -1.497
H10 0.156 0.889 -2.949
C11 -0.060 -1.929 1.266
H12 1.885 -0.710 3.757
C13 0.260 -1.921 -1.222
C14 1.911 -0.880 0.372
O15 -3.294 1.852 -1.295
H16 -1.560 2.549 0.785
H17 -1.413 -0.051 -0.449
H18 0.774 -2.813 -1.574
C19 2.330 -0.574 1.660
H20 3.259 -0.045 1.811
C21 -1.314 3.052 -0.146
H22 -0.245 -1.921 3.403
H23 -0.243 3.199 -0.246
C24 -0.119 0.213 -2.152
O25 -1.420 2.676 -2.710
H26 2.506 -0.585 -0.481

Bonds of each atom but hydrogen, with their lengths:
C1: C5 1.389, C11 1.391, H22 1.081
C2: C11 1.392, C13 1.506, C14 1.394
O4: C13 1.428, C24 1.338
C5: C1 1.389, H12 1.080, C19 1.393
C6: S9 1.739, H17 1.079, C24 1.339
S9: C6 1.739, O15 1.433, C21 1.767, O25 1.435
C11: C1 1.391, C2 1.392, H3 1.083
C13: C2 1.506, O4 1.428, H8 1.093, H18 1.088
C14: C2 1.394, C19 1.389, H26 1.081
O15: S9 1.433
C19: C5 1.393, C14 1.389, H20 1.080
C21: H7 1.088, S9 1.767, H16 1.086, H23 1.086
C24: O4 1.338, C6 1.339, H10 1.081
O25: S9 1.435

Double bonds: C6=C24, S9=O15, S9=O25
Aromatic bonds: C1:C5, C1:C11, C2:C11, C2:C14, C5:C19, C14:C19

SMILES: CS(=O)(=O)/C=C/OCc1ccccc1

Atoms in the order of the SMILES: C21, S9, O15, O25, C6, C24, O4, C13, C2, C11, C1, C5, C19, C14


atom x y z
H1 -0.532 -1.996 -2.160
H2 0.821 -0.782 -0.624
H3 -0.796 1.768 -1.103
H4 0.713 1.336 -1.951
H5 1.949 1.446 0.245
H6 0.723 2.650 0.683
H7 -2.296 -1.844 -1.987
H8 0.989 0.237 2.955
C9 -1.352 -1.314 -1.913
H10 -0.465 -1.767 1.660
C11 0.128 0.488 0.995
H12 -1.347 -0.485 -2.624
C13 0.879 1.646 0.300
C14 -0.039 -0.138 -0.391
O15 -0.017 -1.440 2.445
H16 -0.849 0.829 1.342
H17 1.765 -0.703 1.677
C18 0.799 -0.345 2.054
O19 -1.235 -0.842 -0.586
C20 0.162 1.257 -1.017

Bonds of each atom but hydrogen, with their lengths:
C9: H1 1.095, H7 1.085, H12 1.092, O19 1.413
C11: C13 1.545, C14 1.530, H16 1.091, C18 1.505
C13: H5 1.090, H6 1.086, C11 1.545, C20 1.549
C14: H2 1.099, C11 1.530, O19 1.401, C20 1.542
O15: H10 0.961, C18 1.420
C18: H8 1.089, C11 1.505, O15 1.420, H17 1.097
O19: C9 1.413, C14 1.401
C20: H3 1.089, H4 1.087, C13 1.549, C14 1.542

SMILES: CO[C@H]1CC[C@@H]1CO

Atoms in the order of the SMILES: C9, O19, C14, C20, C13, C11, C18, O15